# Geometry, calculated (isolated molecules, Å, at the energy minimum)

18
C7H9NO
C 1.4429 0.9861 -0.4931
H 1.3270 1.5806 1.7139
C -0.8041 -1.5527 -0.3074
H 1.8801 1.9208 -0.8432
H -0.1400 1.3665 -1.9171
C -0.8063 -0.0292 -0.4053
H -1.0847 -1.9734 -1.2714
H 0.6994 -1.8424 0.8890
O 0.4816 -2.0735 -0.0166
C 0.2665 0.5171 -1.3706
N -1.9271 0.4337 2.9904
C 0.8285 1.1292 0.8679
C -0.4014 0.6009 0.9092
H -1.5380 -1.8834 0.4334
H -1.8121 0.2816 -0.6952
C -1.2276 0.5285 2.0709
H 2.2446 0.2463 -0.4615
H 0.5706 -0.2369 -2.0935

Structure: N#CC1=CCC[C@H]1CO

17
C4H7BO5
C -0.0876 1.6452 0.4308
B 0.5685 1.4003 1.9004
H 1.3768 1.0393 -0.9855
H 1.3491 -0.3308 1.5353
C -0.9212 -2.5300 -1.5125
O 0.3050 2.3599 2.8126
O -0.8840 2.5606 0.3124
C 0.3094 0.8668 -0.8254
H -1.6183 -2.7612 -2.3081
H -0.2547 1.2516 -1.6690
H -0.2748 3.0244 2.4269
C 0.1312 -0.6201 -0.6904
H -1.3378 -2.7875 -0.5432
O 0.6838 -1.3066 0.1425
O -0.7087 -1.1102 -1.5946
H 0.0186 -3.0554 -1.6532
O 1.3445 0.3536 2.2211

Structure: COC(=O)CC(=O)B(O)O

16
C6H7BrF2
C -0.7719 0.6905 2.0382
H -1.5807 -0.8461 -3.5758
C 1.1778 -0.3853 -1.1274
C 0.1120 -0.5844 -2.0916
C 0.7561 0.4420 0.0809
C -0.4506 -0.1188 0.8155
H 0.5295 1.4463 -0.2814
F -1.0725 1.9740 1.6917
H 0.0370 0.7305 2.7679
H -0.2616 -1.1439 1.1339
H 1.6129 0.5177 0.7520
Br 1.8644 -2.1364 -0.5469
H 2.0366 0.0712 -1.6107
C -0.7918 -0.7193 -2.8767
F -1.8675 0.1824 2.6592
H -1.3298 -0.1202 0.1713

Structure: C#C[C@H](Br)CCC(F)F